Effects of one substituent (calculated, gas phase, 298.15 K, machine-learned potential, ±2 kJ/mol)

Bond dissociation enthalpy:

| substituent | molecule | product | bond dissociation enthalpy (kJ/mol) |
| --- | --- | --- | --- |
| 4-nitrophenyl | N=C(Cc1ccc([N+](=O)[O-])cc1)B(O)O | N=[C]B(O)O + [CH2]c1ccc([N+](=O)[O-])cc1 | 303.0 |
| 4-aminophenyl | N=C(Cc1ccc(N)cc1)B(O)O | N=[C]B(O)O + [CH2]c1ccc(N)cc1 | 309.6 |
| methylthio | CSCC(=N)B(O)O | [CH2]SC + N=[C]B(O)O | 328.1 |
| fluoro | N=C(CF)B(O)O | N=[C]B(O)O + [CH2]F | 353.3 |
| fluoromethyl | N=C(CCF)B(O)O | N=[C]B(O)O + [CH2]CF | 360.3 |
| trimethylsilyl | C[Si](C)(C)CC(=N)B(O)O | [CH2][Si](C)(C)C + N=[C]B(O)O | 360.6 |
| H | CC(=N)B(O)O | [CH3] + N=[C]B(O)O | 361.6 |

| substituent | molecule | product | bond dissociation enthalpy (kJ/mol) |
| --- | --- | --- | --- |
| acetamido | CC(=O)Nc1ccc(C(=O)OO)cc1 | CC(=O)Nc1c[c]c(C(=O)OO)cc1 + [H] | 476.3 |
| phenyl | O=C(OO)c1ccc(-c2ccccc2)cc1 | O=C(OO)c1[c]cc(-c2ccccc2)cc1 + [H] | 476.4 |
| H | O=C(OO)c1ccccc1 (peroxycarboxybenzene) | O=C(OO)c1[c]cccc1 + [H] | 476.7 |
| acetyl | CC(=O)c1ccc(C(=O)OO)cc1 | CC(=O)c1c[c]c(C(=O)OO)cc1 + [H] | 476.9 |
| methoxycarbonyl | COC(=O)c1ccc(C(=O)OO)cc1 | COC(=O)c1c[c]c(C(=O)OO)cc1 + [H] | 477.8 |
| amino | Nc1ccc(C(=O)OO)cc1 | Nc1c[c]c(C(=O)OO)cc1 + [H] | 480.4 |
| methylsulfonyl | CS(=O)(=O)c1ccc(C(=O)OO)cc1 | CS(=O)(=O)c1c[c]c(C(=O)OO)cc1 + [H] | 483.2 |

Hydration of the carbonyl group with O:

| substituent | molecule | product | reaction enthalpy (kJ/mol) |
| --- | --- | --- | --- |
| nitro | CC(=O)OCC(=O)C[N+](=O)[O-] | CC(=O)OCC(O)(O)C[N+](=O)[O-] | -46.8 |
| cyano | CC(=O)OCC(=O)CC#N | CC(=O)OCC(O)(O)CC#N | -44.6 |
| acetoxy | CC(=O)OCC(=O)COC(C)=O | CC(=O)OCC(O)(O)COC(C)=O | -44.4 |
| methoxycarbonyl | COC(=O)CC(=O)COC(C)=O | COC(=O)CC(O)(O)COC(C)=O | -43.8 |
| mercapto | CC(=O)OCC(=O)CS | CC(=O)OCC(O)(O)CS | -41.0 |
| fluoro | CC(=O)OCC(=O)CF | CC(=O)OCC(O)(O)CF | -37.1 |
| cyclopropyl | CC(=O)OCC(=O)CC1CC1 | CC(=O)OCC(O)(O)CC1CC1 | -36.0 |
| aminomethyl | CC(=O)OCC(=O)CCN | CC(=O)OCC(O)(O)CCN | -32.7 |
| H | CC(=O)COC(C)=O | CC(=O)OCC(C)(O)O | -31.6 |
| benzyl | CC(=O)OCC(=O)CCc1ccccc1 | CC(=O)OCC(O)(O)CCc1ccccc1 | -29.7 |
| methyl | CCC(=O)COC(C)=O | CCC(O)(O)COC(C)=O | -28.8 |
| ethyl | CCCC(=O)COC(C)=O | CCCC(O)(O)COC(C)=O | -28.4 |